Distorted molecules: calculated positions (bohr) and forces (hartree/bohr, ±0.00018); atoms in the order of the SMILES, hydrogens last

CC(=O)OCC(=O)/C=C(/O)C#N

Energy above the relaxed shape: 0.0451 hartree

{"atoms": ["C", "C", "O", "O", "C", "C", "O", "C", "C", "O", "C", "N", "H", "H", "H", "H", "H", "H", "H"],
 "positions": [[4.651, -4.976, 1.354], [3.119, -3.296, -0.323], [1.532, -3.962, -1.804], [3.741, -0.836, 0.034], [2.16, 0.883, -1.249], [-0.458, 0.969, 0.258], [-0.898, -0.034, 1.948], [-2.172, 2.832, -1.248], [-4.464, 3.37, -0.312], [-6.026, 4.968, -1.554], [-5.465, 2.368, 2.007], [-6.571, 1.785, 3.805], [3.912, -4.818, 3.268], [6.614, -4.373, 1.378], [4.487, -6.913, 0.713], [3.106, 2.709, -1.191], [1.884, 0.322, -3.214], [-1.631, 3.718, -3.008], [-7.581, 5.147, -0.63]],
 "forces": [[-0.0004, 0.0002, 0.0007], [0.0026, 0.0018, 0.0001], [-0.0013, -0.0003, 0.0], [0.0073, -0.0049, -0.0006], [-0.0109, -0.0085, 0.0184], [0.0846, 0.1882, -0.3194], [-0.0707, -0.1637, 0.275], [-0.0072, -0.014, 0.0258], [0.0047, 0.0014, -0.006], [-0.0044, 0.0023, 0.0002], [-0.0025, 0.0003, 0.0017], [0.0014, -0.0002, -0.001], [0.0003, -0.0002, -0.0001], [0.0, 0.0, 0.0], [0.0, -0.0005, -0.0001], [-0.0028, 0.0009, 0.0024], [-0.0045, -0.0001, 0.0023], [0.0043, -0.0031, 0.0013], [-0.0003, 0.0004, -0.0005]]}

CC(=O)O/C=C/C=C/C=C/CC(=O)O

Energy above the relaxed shape: 0.0598 hartree

{"atoms": ["C", "C", "O", "O", "C", "C", "C", "C", "C", "C", "C", "C", "O", "O", "H", "H", "H", "H", "H", "H", "H", "H", "H", "H", "H", "H"],
 "positions": [[-8.858, 4.337, 6.682], [-6.413, 4.521, 5.431], [-4.829, 6.207, 5.864], [-5.837, 2.525, 3.995], [-3.433, 2.451, 2.847], [-2.767, 0.415, 1.538], [-0.318, 0.289, 0.324], [0.264, -1.632, -1.204], [2.738, -2.042, -2.222], [3.403, -3.889, -3.553], [5.96, -4.275, -5.028], [7.949, -2.33, -4.913], [8.333, -1.098, -3.053], [9.409, -2.277, -6.885], [-10.367, 3.963, 5.059], [-8.956, 2.806, 7.872], [-9.429, 5.935, 7.636], [-2.182, 4.05, 3.39], [-4.087, -1.11, 1.132], [1.028, 1.669, 0.681], [-1.092, -3.288, -1.394], [4.233, -0.349, -1.986], [2.113, -5.413, -4.045], [5.615, -4.624, -7.006], [6.89, -6.096, -4.096], [10.538, -1.093, -6.509]],
 "forces": [[-0.0482, -0.0113, -0.0832], [0.0717, 0.0443, 0.0224], [-0.0384, -0.0287, -0.012], [0.0036, -0.0108, -0.0171], [-0.0047, 0.0174, 0.028], [0.0003, 0.0036, -0.0127], [-0.03, -0.0243, -0.0017], [-0.0147, -0.0391, 0.0097], [0.0192, 0.1323, 0.0477], [0.056, -0.0878, -0.0883], [-0.0138, -0.0402, 0.0341], [-0.026, -0.0151, 0.0414], [0.0087, 0.021, 0.0114], [-0.0446, -0.0592, -0.0505], [0.0287, 0.0059, 0.0351], [0.0009, -0.0392, 0.0264], [-0.0034, 0.0375, 0.0178], [-0.0132, -0.0149, -0.009], [0.0009, 0.0043, 0.0047], [0.0219, 0.0267, 0.0064], [0.0139, 0.0251, -0.001], [-0.0369, -0.0411, -0.0006], [-0.0016, 0.0007, 0.0054], [-0.0062, -0.0099, -0.0042], [-0.0166, 0.0344, -0.0248], [0.0728, 0.0685, 0.0144]]}